Geometry (computed, gas phase, Å, at the energy minimum)

14
C4H6BrN3
H 1.957 1.156 0.239
C -0.950 -0.566 -0.422
C -1.269 -1.613 0.404
H 0.896 2.852 -1.229
Br -2.763 -2.719 0.459
C 0.312 -0.138 0.050
C 1.161 0.966 -0.487
N 0.724 -0.861 1.087
H -1.529 -0.160 -1.229
N -0.256 -1.764 1.282
H -0.190 -2.431 2.028
H -0.061 2.515 0.040
N 0.332 2.127 -0.808
H 1.636 0.636 -1.413

Structure: NCc1cc(Br)[nH]n1

17
C5H7N3O2
N 0.070 -0.261 -2.888
O -0.528 1.791 3.416
H -0.973 2.184 2.653
C 0.492 -0.658 0.802
H -0.625 -1.912 -1.843
C 0.042 -0.434 -0.480
O 0.759 0.001 3.735
H 1.108 -1.461 1.162
C 0.116 0.691 2.992
H 0.924 0.270 -2.996
H 1.121 -1.753 -1.733
N -0.757 1.238 0.791
C -0.039 0.409 1.548
C 0.186 -1.187 -1.761
H -1.126 1.150 -1.220
N -0.695 0.702 -0.430
H -0.074 -0.769 -3.749

Structure: NCc1cc(C(=O)O)n[nH]1

21
C7H11N3
H 1.540 3.095 0.470
N 0.760 3.109 2.391
H -2.159 -2.058 -0.533
H -0.051 2.762 2.889
C 0.503 1.257 0.721
N 0.468 -0.825 1.095
H 1.544 2.618 2.803
H 0.082 1.080 -1.475
C 0.653 2.729 0.991
H -0.194 3.258 0.551
C 0.233 0.621 -0.513
C 0.216 -0.727 -0.232
H 0.819 -2.606 -1.135
H -1.282 -0.817 -2.511
N 0.644 0.369 1.697
C -0.858 -1.787 -2.306
C -0.013 -1.916 -1.073
H -0.562 -2.353 -3.175
H 0.498 -1.661 1.647
C -1.390 -2.536 -1.120
H -1.454 -3.612 -1.181

Structure: NCc1cc(C2CC2)[nH]n1

21
C7H11N3
N 0.791 0.808 -0.858
C -1.949 -1.122 0.264
H -1.964 -1.779 1.122
H -3.121 0.600 -0.456
C -3.232 -0.396 -0.055
H 4.148 2.137 0.079
C 2.855 0.605 0.491
C 0.512 -0.545 0.825
N -0.484 0.389 -0.981
H -4.073 -0.552 0.603
C 1.426 0.281 0.208
N 3.154 1.962 0.032
H -3.322 -2.468 -0.854
C -2.786 -1.534 -0.920
H 1.172 1.486 -1.491
H -2.382 -1.287 -1.890
H 2.705 2.638 0.637
H 3.500 -0.078 -0.065
C -0.660 -0.445 0.042
H 0.662 -1.135 1.712
H 3.048 0.434 1.554

Structure: NCc1cc(C2CC2)n[nH]1

20
C6H9N3O2
H 1.379 -0.171 1.805
H -1.823 0.783 1.855
H -1.227 0.371 -1.415
N 1.414 -1.052 -0.048
C -0.975 1.320 1.421
H -1.400 2.138 0.844
C 0.851 -1.576 -2.375
H 1.638 -2.315 -2.202
N 0.911 -0.267 0.921
C 0.604 -0.866 -1.086
O 0.782 1.443 3.083
H -0.744 -2.845 -2.271
C -0.221 1.894 2.589
C -0.187 0.417 0.530
H -0.235 -2.575 -3.789
C -0.425 0.048 -0.776
N -0.400 -2.129 -2.897
H -0.330 3.265 3.848
O -0.838 2.983 3.076
H 1.227 -0.866 -3.114

Structure: NCc1cc(CC(=O)O)[nH]n1

20
C6H9N3O2
H -1.022 0.128 3.152
C 0.306 -1.634 -1.961
C -0.018 -0.761 -0.792
O 1.518 -1.433 -4.006
H 0.425 2.554 2.433
O 0.204 0.271 -3.482
C 0.391 -0.894 0.549
N -0.417 2.058 2.696
H -1.374 1.719 0.428
C -0.188 0.175 1.204
H -0.335 0.549 -2.717
H 1.088 -2.343 -1.704
H -0.576 -2.216 -2.240
H -0.642 2.338 3.640
C 0.753 -0.922 -3.235
N -0.874 0.862 0.272
H 1.020 -1.656 0.973
H 0.727 0.275 3.110
C -0.195 0.614 2.632
N -0.788 0.314 -0.951

Structure: NCc1cc(CC(=O)O)n[nH]1